Conformers, computed (gas phase, atoms numbered as in the SMILES, hydrogens last, ±0.1 kcal/mol)

**COC(=O)C/C=C\C(F)(F)F**

{"conformer": "1", "shape": "C1-O2-C3-O4 0°; O2-C3-C5-C6 -167°; C3-C5-C6-C7 149°; C6-C7-C8-F9 51°", "delta_e_kcal_per_mol": 0.00}
{"conformer": "2", "shape": "C1-O2-C3-O4 1°; O2-C3-C5-C6 174°; C3-C5-C6-C7 -153°; C6-C7-C8-F9 -167°", "delta_e_kcal_per_mol": 0.05}
{"conformer": "3", "shape": "C1-O2-C3-O4 1°; O2-C3-C5-C6 -175°; C3-C5-C6-C7 178°; C6-C7-C8-F9 122°", "delta_e_kcal_per_mol": 0.20}
{"conformer": "4", "shape": "C1-O2-C3-O4 0°; O2-C3-C5-C6 -31°; C3-C5-C6-C7 -120°; C6-C7-C8-F9 -64°", "delta_e_kcal_per_mol": 1.18}

**O=C(Nc1cccc2ncccc12)N1CCSC1**

{"conformer": "1", "shape": "O1-C2-N3-C4 146°; C2-N3-C4-C5 -28°; O1-C2-N14-C15 6°", "delta_e_kcal_per_mol": 0.00}
{"conformer": "2", "shape": "O1-C2-N3-C4 137°; C2-N3-C4-C5 -21°; O1-C2-N14-C15 158°", "delta_e_kcal_per_mol": 0.62}
{"conformer": "3", "shape": "O1-C2-N3-C4 3°; C2-N3-C4-C5 22°; O1-C2-N14-C15 170°", "delta_e_kcal_per_mol": 0.69}
{"conformer": "4", "shape": "O1-C2-N3-C4 4°; C2-N3-C4-C5 11°; O1-C2-N14-C15 2°", "delta_e_kcal_per_mol": 1.01}
{"conformer": "5", "shape": "O1-C2-N3-C4 1°; C2-N3-C4-C5 23°; O1-C2-N14-C15 -2°", "delta_e_kcal_per_mol": 1.06}

**CSN(C(=O)O)c1ccncc1**

{"conformer": "1", "shape": "C1-S2-N3-C4 91°; S2-N3-C4-O5 175°; N3-C4-O6-H16 178°; S2-N3-C7-C8 -42°", "delta_e_kcal_per_mol": 0.00}
{"conformer": "2", "shape": "C1-S2-N3-C4 84°; S2-N3-C4-O5 -6°; N3-C4-O6-H16 -179°; S2-N3-C7-C8 126°", "delta_e_kcal_per_mol": 0.53}
{"conformer": "3", "shape": "C1-S2-N3-C4 71°; S2-N3-C4-O5 0°; N3-C4-O6-H16 177°; S2-N3-C7-C8 45°", "delta_e_kcal_per_mol": 0.77}
{"conformer": "4", "shape": "C1-S2-N3-C4 -81°; S2-N3-C4-O5 10°; N3-C4-O6-H16 5°; S2-N3-C7-C8 -128°", "delta_e_kcal_per_mol": 4.43}
{"conformer": "5", "shape": "C1-S2-N3-C4 69°; S2-N3-C4-O5 4°; N3-C4-O6-H16 2°; S2-N3-C7-C8 -130°", "delta_e_kcal_per_mol": 4.98}